Calculated positions (Å), molecules relaxed and distorted. Atoms in the order of the SMILES, hydrogens last

## FC(F)CSCc1ccncc1

Relaxed:
atom	x (Å)	y (Å)	z (Å)
F1	2.876	-2.129	-1.290
C2	2.113	-2.083	-0.166
F3	2.521	-0.989	0.538
C4	0.663	-1.950	-0.548
S5	-0.456	-2.060	0.857
C6	-0.313	-0.393	1.567
C7	-0.685	0.687	0.596
C8	-1.999	0.851	0.161
C9	-2.286	1.856	-0.750
N10	-1.370	2.691	-1.252
C11	-0.115	2.525	-0.835
C12	0.275	1.548	0.079
H13	2.328	-2.965	0.434
H14	0.513	-1.019	-1.095
H15	0.406	-2.781	-1.203
H16	-1.008	-0.414	2.406
H17	0.690	-0.241	1.953
H18	-2.783	0.198	0.519
H19	-3.301	2.003	-1.095
H20	0.619	3.203	-1.250
H21	1.311	1.461	0.374

5.1 kcal/mol higher:
atom	x (Å)	y (Å)	z (Å)
F1	2.882	-2.113	-1.299
C2	2.122	-2.081	-0.202
F3	2.483	-1.017	0.500
C4	0.631	-1.936	-0.549
S5	-0.456	-2.059	0.840
C6	-0.327	-0.369	1.576
C7	-0.700	0.675	0.576
C8	-2.027	0.852	0.130
C9	-2.310	1.865	-0.755
N10	-1.359	2.713	-1.242
C11	-0.102	2.507	-0.867
C12	0.277	1.540	0.059
H13	2.314	-2.952	0.442
H14	0.532	-1.035	-1.110
H15	0.394	-2.783	-1.171
H16	-1.000	-0.392	2.419
H17	0.675	-0.226	1.919
H18	-2.839	0.230	0.536
H19	-3.323	1.994	-1.069
H20	0.619	3.196	-1.224
H21	1.295	1.484	0.355

## C=C(C)COCC(=C)C

Relaxed:
atom	x (Å)	y (Å)	z (Å)
C1	-0.436	1.824	-1.621
C2	0.695	1.244	-1.218
C3	1.804	0.871	-2.154
C4	0.925	0.931	0.235
O5	1.244	-0.435	0.457
C6	0.163	-1.307	0.161
C7	-0.993	-1.137	1.110
C8	-2.222	-0.891	0.651
C9	-0.675	-1.272	2.567
H10	-1.222	2.059	-0.916
H11	-0.599	2.084	-2.658
H12	2.731	1.372	-1.869
H13	1.998	-0.201	-2.106
H14	1.562	1.140	-3.180
H15	1.790	1.483	0.604
H16	0.048	1.223	0.821
H17	0.578	-2.311	0.258
H18	-0.178	-1.167	-0.869
H19	-2.408	-0.779	-0.409
H20	-3.066	-0.800	1.320
H21	0.065	-0.529	2.866
H22	-1.565	-1.150	3.179
H23	-0.237	-2.251	2.774

52.5 kcal/mol higher:
atom	x (Å)	y (Å)	z (Å)
C1	-0.460	1.907	-1.634
C2	0.702	1.207	-1.118
C3	1.861	0.840	-2.179
C4	0.942	0.991	0.244
O5	1.239	-0.540	0.473
C6	0.175	-1.293	0.122
C7	-0.962	-1.045	1.174
C8	-2.267	-0.902	0.607
C9	-0.691	-1.305	2.631
H10	-1.229	2.044	-0.873
H11	-0.505	2.064	-2.645
H12	2.661	1.390	-1.862
H13	2.008	-0.202	-2.041
H14	1.603	1.150	-3.215
H15	1.844	1.474	0.621
H16	0.036	1.262	0.848
H17	0.606	-2.357	0.257
H18	-0.124	-1.185	-0.868
H19	-2.422	-0.754	-0.425
H20	-3.044	-0.711	1.316
H21	0.024	-0.541	2.869
H22	-1.502	-1.163	3.146
H23	-0.206	-2.303	2.827